# Heats of reaction, calculated (isolated molecules, 298.15 K, from a machine-learned potential, ±3 kJ/mol)

reaction: type, heat of reaction (kJ/mol)
- NC(=O)C1CC(C(F)(F)F)CO1 + C ⇌ CC1COC(C(N)=O)C1 + FC(F)F: exchange of groups with methane, 31.0
- CC(=O)NCC1CCC1 + ClCl ⇌ CC(=O)NC(Cl)C1CCC1 + Cl: chlorination of a saturated carbon, -134.0
- C=C(COC=CCC)S(C)(=O)=O + Cl ⇌ CCC=COCC(C)(Cl)S(C)(=O)=O: addition of hydrogen chloride to the C=C bond, -66.5